Bond dissociation enthalpies, computed (isolated molecules, 298.15 K, ±0.5 kcal/mol):

CC(C)C=CC=N[Si](C)(C)C

| bond | radicals formed | bond dissociation enthalpy (kcal/mol) |
| --- | --- | --- |
| C-C | [CH3] (methyl radical) + C[CH]C=CC=N[Si](C)(C)C | 69.6 |
| C-H | C[C](C)C=CC=N[Si](C)(C)C + [H] (hydrogen atom) | 77.6 |
| C-H | CC(C)C=C[C]=N[Si](C)(C)C + [H] (hydrogen atom) | 90.6 |
| C-Si | CC(C)C=CC=N[Si](C)C + [CH3] (methyl radical) | 90.9 |
| N-Si | CC(C)C=CC=[N] + C[Si](C)C | 91.9 |
| C-C | [CH]=CC(C)C + [CH]=N[Si](C)(C)C | 97.9 |
| C-C | C[CH]C (isopropyl radical) + [CH]=CC=N[Si](C)(C)C | 99.5 |
| C-H | [CH2][Si](C)(C)N=CC=CC(C)C + [H] (hydrogen atom) | 100.1 |
| C-H | [CH2]C(C)C=CC=N[Si](C)(C)C + [H] (hydrogen atom) | 100.7 |
| C-H | CC(C)[C]=CC=N[Si](C)(C)C + [H] (hydrogen atom) | 107.5 |
| C-H | CC(C)C=[C]C=N[Si](C)(C)C + [H] (hydrogen atom) | 111.1 |

CC(C)N=CC=CC(F)F

| bond | radicals formed | bond dissociation enthalpy (kcal/mol) |
| --- | --- | --- |
| C-C | [CH3] (methyl radical) + C[CH]N=CC=CC(F)F | 70.1 |
| C-N | C[CH]C (isopropyl radical) + [N]=CC=CC(F)F | 78.3 |
| C-H | C[C](C)N=CC=CC(F)F + [H] (hydrogen atom) | 79.5 |
| C-H | CC(C)N=CC=C[C](F)F + [H] (hydrogen atom) | 85.9 |
| C-H | CC(C)N=[C]C=CC(F)F + [H] (hydrogen atom) | 98.4 |
| C-F | CC(C)N=CC=C[CH]F + [F] (fluorine atom) | 101.0 |
| C-H | [CH2]C(C)N=CC=CC(F)F + [H] (hydrogen atom) | 102.8 |
| C-C | [CH]=NC(C)C + [CH]=CC(F)F | 104.9 |
| C-C | [CH]=CC=NC(C)C + F[CH]F | 105.4 |
| C-H | CC(C)N=C[C]=CC(F)F + [H] (hydrogen atom) | 107.3 |
| C-H | CC(C)N=CC=[C]C(F)F + [H] (hydrogen atom) | 113.1 |